Reaction energies (calculated, gas phase, 298.15 K, ±0.6 kcal/mol)

| reaction | type | reaction enthalpy (kcal/mol) | Gibbs energy of reaction (kcal/mol) |
| --- | --- | --- | --- |
| NC(Cl)C(=O)NCC=O + CO (methanol) → COC(O)CNC(=O)C(N)Cl | addition of methanol to the carbonyl group | -12.2 | 1.5 |
| NC(Cl)C(=O)NCC=O + CN (methylamine) → CN=CCNC(=O)C(N)Cl + O (water) | imine formation with methylamine | -1.9 | -0.7 |
| NC(Cl)C(=O)NCC=O + ClCl (chlorine) → NC(Cl)(Cl)C(=O)NCC=O + Cl (hydrogen chloride) | chlorination of a saturated carbon | -26.4 | -25.5 |
| NC(Cl)C(=O)NCC=O + [H][H] (hydrogen) → NC(Cl)C(=O)NCCO | hydrogenation of the C=O bond | -18.7 | -9.7 |
| NC(Cl)C(=O)NCC=O + C#N (hydrogen cyanide) → N#CC(O)CNC(=O)C(N)Cl | addition of hydrogen cyanide to the carbonyl group | -13.7 | -1.6 |
| NC(Cl)C(=O)NCC=O + O (water) → NC(O)C(=O)NCC=O + Cl (hydrogen chloride) | exchange of chlorine for hydroxyl | -0.6 | 0.2 |
| NC(Cl)C(=O)NCC=O + NO (hydroxylamine) → NC(Cl)C(=O)NCC=NO + O (water) | oxime formation | -11.6 | -10.2 |
| NC(Cl)C(=O)NCC=O + C (methane) → CC(N)Cl + O=CCNC=O | exchange of groups with methane | 4.9 | 2.7 |
| NC(Cl)C(=O)NCCO + C (methane) → CC(=O)NCCO + NCCl | exchange of groups with methane | 3.2 | 0.4 |
| NC(Cl)C(=O)NCCO + ClCl (chlorine) → NC(Cl)C(=O)NCC(O)Cl + Cl (hydrogen chloride) | chlorination of a saturated carbon | -31.9 | -30.5 |
| NC(Cl)C(=O)NCCO + O (water) → NC(Cl)C(=O)O + NCCO (ethanolamine) | hydrolysis of the C(=O)-N bond | 8.5 | 7.1 |
| NC(Cl)C(=O)NCCO + O (water) → NC(O)C(=O)NCCO + Cl (hydrogen chloride) | exchange of chlorine for hydroxyl | -0.8 | 0.4 |
| NC(Cl)C(=O)NCCO + C (methane) → CCO (ethanol) + CNC(=O)C(N)Cl | exchange of groups with methane | 6.2 | 3.0 |
| NC(Cl)C(=O)NCCO + ClCl (chlorine) → NC(Cl)(Cl)C(=O)NCCO + Cl (hydrogen chloride) | chlorination of a saturated carbon | -25.4 | -24.8 |
| NC(Cl)C(=O)NCCO → NC(Cl)C(=O)NCC=O + [H][H] (hydrogen) | loss of hydrogen from the alcohol | 18.7 | 9.7 |
| NC(Cl)C(=O)NCCO → C=CNC(=O)C(N)Cl + O (water) | loss of water | 9.3 | -1.8 |
| NC(Cl)C(=O)NCO + C (methane) → CC(=O)NCO + NCCl | exchange of groups with methane | 2.5 | -0.1 |
| NC(Cl)C(=O)NCO + ClCl (chlorine) → NC(Cl)C(=O)NC(O)Cl + Cl (hydrogen chloride) | chlorination of a saturated carbon | -28.1 | -27.5 |
| NC(Cl)C(=O)NCO → NC(Cl)C(=O)NC=O + [H][H] (hydrogen) | loss of hydrogen from the alcohol | 13.0 | 4.6 |
| NC(Cl)C(=O)NCO + O (water) → NC(O)C(=O)NCO + Cl (hydrogen chloride) | exchange of chlorine for hydroxyl | -1.2 | -0.1 |
| NC(Cl)C(=O)NCO + O (water) → NC(Cl)C(=O)O + NCO | hydrolysis of the C(=O)-N bond | 7.8 | 6.4 |
| NC(Cl)C(=O)NCO + ClCl (chlorine) → NC(Cl)(Cl)C(=O)NCO + Cl (hydrogen chloride) | chlorination of a saturated carbon | -26.3 | -25.4 |
| NC(Cl)C(=O)NCO + C (methane) → CC(N)Cl + O=CNCO | exchange of groups with methane | 5.1 | 3.1 |
| NC(Cl)C(=O)NCS + ClCl (chlorine) → NC(Cl)C(=O)NC(S)Cl + Cl (hydrogen chloride) | chlorination of a saturated carbon | -25.8 | -25.2 |
| NC(Cl)C(=O)NCS + C (methane) → CC(N)Cl + O=CNCS | exchange of groups with methane | 4.6 | 2.7 |
| NC(Cl)C(=O)NCS + ClCl (chlorine) → NC(Cl)(Cl)C(=O)NCS + Cl (hydrogen chloride) | chlorination of a saturated carbon | -26.9 | -25.8 |
| NC(Cl)C(=O)NCS + O (water) → NC(O)C(=O)NCS + Cl (hydrogen chloride) | exchange of chlorine for hydroxyl | -1.8 | -0.7 |
| NC(Cl)C(=O)NCS + O (water) → NC(Cl)C(=O)O + NCS | hydrolysis of the C(=O)-N bond | 6.8 | 5.5 |
| NC(Cl)C(=O)NCS + C (methane) → CC(=O)NCS + NCCl | exchange of groups with methane | 2.2 | -0.5 |
| NC(Cl)C(=O)NC[N+](=O)[O-] + ClCl (chlorine) → NC(Cl)C(=O)NC(Cl)[N+](=O)[O-] + Cl (hydrogen chloride) | chlorination of a saturated carbon | -23.7 | -23.1 |
| NC(Cl)C(=O)NC[N+](=O)[O-] + O (water) → NC(Cl)C(=O)O + NC[N+](=O)[O-] | hydrolysis of the C(=O)-N bond | 4.7 | 3.0 |
| NC(Cl)C(=O)NC[N+](=O)[O-] + ClCl (chlorine) → NC(Cl)(Cl)C(=O)NC[N+](=O)[O-] + Cl (hydrogen chloride) | chlorination of a saturated carbon | -26.2 | -25.3 |
| NC(Cl)C(=O)NC[N+](=O)[O-] + 3 [H][H] (hydrogen) → NCNC(=O)C(N)Cl + 2 O (water) | reduction of the nitro group with hydrogen | -107.8 | -104.6 |
| NC(Cl)C(=O)NC[N+](=O)[O-] + O (water) → NC(O)C(=O)NC[N+](=O)[O-] + Cl (hydrogen chloride) | exchange of chlorine for hydroxyl | -2.3 | -1.4 |
| NC(Cl)C(=O)NC[N+](=O)[O-] + C (methane) → CC(=O)NC[N+](=O)[O-] + NCCl | exchange of groups with methane | 1.3 | -1.8 |
| NC(Cl)C(=O)NC[N+](=O)[O-] + C (methane) → CC(N)Cl + O=CNC[N+](=O)[O-] | exchange of groups with methane | 4.5 | 2.2 |
| NC(Cl)C(=O)NCc1ccccc1 + ClCl (chlorine) → NC(Cl)C(=O)NCc1ccccc1Cl + Cl (hydrogen chloride) | chlorination of the aromatic ring | -30.6 | -29.7 |
| NC(Cl)C(=O)NCc1ccccc1 + O (water) → NC(Cl)C(=O)O + NCc1ccccc1 (aminomethylbenzene) | hydrolysis of the C(=O)-N bond | 9.2 | 6.9 |
| NC(Cl)C(=O)NCc1ccccc1 + ClCl (chlorine) → NC(Cl)(Cl)C(=O)NCc1ccccc1 + Cl (hydrogen chloride) | chlorination of a saturated carbon | -26.5 | -25.6 |
| NC(Cl)C(=O)NCc1ccccc1 + O (water) → NC(O)C(=O)NCc1ccccc1 + Cl (hydrogen chloride) | exchange of chlorine for hydroxyl | -1.0 | -0.2 |
| NC(Cl)C(=O)NCc1ccccc1 + ClCl (chlorine) → NC(Cl)C(=O)NCc1ccc(Cl)cc1 + Cl (hydrogen chloride) | chlorination of the aromatic ring | -29.3 | -28.7 |
| NC(Cl)C(=O)NCc1ccccc1 + C (methane) → CNC(=O)C(N)Cl + Cc1ccccc1 (toluene) | exchange of groups with methane | 4.1 | 0.1 |
| NC(Cl)C(=O)NCc1ccccc1 + O[N+](=O)[O-] (nitric acid) → NC(Cl)C(=O)NCc1ccc([N+](=O)[O-])cc1 + O (water) | nitration of the aromatic ring with nitric acid | -28.4 | -26.7 |
| NC(Cl)C(=O)NCc1ccccc1 + C (methane) → CC(=O)NCc1ccccc1 + NCCl | exchange of groups with methane | 3.5 | 0.0 |